Isomers of C8H20ClN5O2, computed (gas phase, 298.15 K, from a machine-learned potential, ±0.3 kcal/mol)

isomer	ΔH relative to the lowest isomer listed (kcal/mol)
CN1[C@@H](C(C)(C)NO)C[C@H](NO)[C@@]1(Cl)NN	0.0
CN1[C@@H](C(C)(C)NO)C[C@@H](NO)[C@@]1(Cl)NN	0.9
CN1[C@@H](C(C)(C)NO)C[C@H](NO)[C@]1(Cl)NN	3.0
CN1[C@@H](C(C)(C)NO)C[C@@H](NO)[C@]1(Cl)NN	3.7